## Computed bond dissociation enthalpies (isolated molecules, 298.15 K, some bonds left out, ±0.6 kcal/mol)

### NCCc1nnc([N+](=O)[O-])[nH]1

| bond | radicals formed | bond dissociation enthalpy (kcal/mol) |
| --- | --- | --- |
| C-C | [CH2]N + [CH2]c1nnc([N+](=O)[O-])[nH]1 | 77.8 |
| C-N | amino radical ([NH2]) + [CH2]Cc1nnc([N+](=O)[O-])[nH]1 | 90.6 |
| C-H | NC[CH]c1nnc([N+](=O)[O-])[nH]1 + hydrogen atom ([H]) | 90.6 |
| C-H | N[CH]Cc1nnc([N+](=O)[O-])[nH]1 + hydrogen atom ([H]) | 94.1 |
| N-H | [NH]CCc1nnc([N+](=O)[O-])[nH]1 + hydrogen atom ([H]) | 100.8 |
| N-H | NCCC1=NN=C([N+](=O)[O-])[N]1 + hydrogen atom ([H]) | 108.8 |
| C-C | [CH2]CN + O=[N+]([O-])c1nn[c][nH]1 | 119.0 |

### C#CCCOCP(C)C

| bond | radicals formed | bond dissociation enthalpy (kcal/mol) |
| --- | --- | --- |
| C-P | C#CCCO[CH2] + C[P]C | 68.7 |
| C-P | C#CCCOC[P]C + methyl radical ([CH3]) | 75.8 |
| C-C | C#C[CH2] + [CH2]OCP(C)C | 76.1 |
| C-O | C#CCC[O] + [CH2]P(C)C | 79.2 |
| C-O | C#CC[CH2] + CP(C)C[O] | 79.3 |
| C-H | C#C[CH]COCP(C)C + hydrogen atom ([H]) | 90.2 |
| C-H | C#CCCO[CH]P(C)C + hydrogen atom ([H]) | 92.1 |
| C-H | C#CC[CH]OCP(C)C + hydrogen atom ([H]) | 96.3 |
| C-H | C#CCCOCP([CH2])C + hydrogen atom ([H]) | 98.5 |
| C-C | [C]#C + [CH2]COCP(C)C | 125.8 |
| C-H | [C]#CCCOCP(C)C + hydrogen atom ([H]) | 133.3 |

### OCc1cnc(C(F)(F)F)cn1

| bond | radicals formed | bond dissociation enthalpy (kcal/mol) |
| --- | --- | --- |
| C-H | O[CH]c1cnc(C(F)(F)F)cn1 + hydrogen atom ([H]) | 77.7 |
| C-O | hydroxyl radical ([OH]) + [CH2]c1cnc(C(F)(F)F)cn1 | 82.9 |
| C-C | [CH2]O + FC(F)(F)c1cn[c]cn1 | 97.7 |
| C-C | OCc1cn[c]cn1 + F[C](F)F | 104.1 |
| O-H | [O]Cc1cnc(C(F)(F)F)cn1 + hydrogen atom ([H]) | 106.4 |
| C-H | OCc1[c]nc(C(F)(F)F)cn1 + hydrogen atom ([H]) | 107.9 |
| C-H | OCc1cnc(C(F)(F)F)[c]n1 + hydrogen atom ([H]) | 109.5 |
| C-F | OCc1cnc([C](F)F)cn1 + fluorine atom ([F]) | 118.4 |

### CSN1CCOC(c2ccccc2)C1

| bond | radicals formed | bond dissociation enthalpy (kcal/mol) |
| --- | --- | --- |
| C-S | methyl radical ([CH3]) + [S]N1CCOC(c2ccccc2)C1 | 57.2 |
| N-S | C[S] + c1ccc(C2C[N]CCO2)cc1 | 60.7 |
| C-H | CSN1CCO[C](c2ccccc2)C1 + hydrogen atom ([H]) | 85.9 |
| C-H | CSN1[CH]COC(c2ccccc2)C1 + hydrogen atom ([H]) | 92.6 |
| C-H | [CH2]SN1CCOC(c2ccccc2)C1 + hydrogen atom ([H]) | 93.9 |
| C-H | CSN1[CH]C(c2ccccc2)OCC1 + hydrogen atom ([H]) | 94.5 |
| C-H | CSN1C[CH]OC(c2ccccc2)C1 + hydrogen atom ([H]) | 97.4 |
| C-C | CSN1C[CH]OCC1 + phenyl radical ([c]1ccccc1) | 100.8 |
| C-H | CSN1CCOC(c2c[c]ccc2)C1 + hydrogen atom ([H]) | 111.5 |
| C-H | CSN1CCOC(c2[c]cccc2)C1 + hydrogen atom ([H]) | 112.2 |
| C-H | CSN1CCOC(c2cc[c]cc2)C1 + hydrogen atom ([H]) | 112.8 |

### CC(C)OC(=O)Cc1ccc(Cl)cc1

| bond | radicals formed | bond dissociation enthalpy (kcal/mol) |
| --- | --- | --- |
| C-C | CC(C)O[C]=O + [CH2]c1ccc(Cl)cc1 | 79.9 |
| C-H | CC(C)OC(=O)[CH]c1ccc(Cl)cc1 + hydrogen atom ([H]) | 84.2 |
| C-C | methyl radical ([CH3]) + C[CH]OC(=O)Cc1ccc(Cl)cc1 | 90.2 |
| C-O | isopropyl radical (C[CH]C) + [O]C(=O)Cc1ccc(Cl)cc1 | 91.4 |
| C-Cl | CC(C)OC(=O)Cc1cc[c]cc1 + chlorine atom ([Cl]) | 97.1 |
| C-C | [CH2]C(=O)OC(C)C + Clc1cc[c]cc1 | 99.4 |
| C-H | C[C](C)OC(=O)Cc1ccc(Cl)cc1 + hydrogen atom ([H]) | 99.4 |
| C-O | CC(C)[O] + O=[C]Cc1ccc(Cl)cc1 | 101.8 |
| C-H | [CH2]C(C)OC(=O)Cc1ccc(Cl)cc1 + hydrogen atom ([H]) | 103.0 |
| C-H | CC(C)OC(=O)Cc1[c]cc(Cl)cc1 + hydrogen atom ([H]) | 113.3 |
| C-H | CC(C)OC(=O)Cc1c[c]c(Cl)cc1 + hydrogen atom ([H]) | 114.4 |

### CCOC1(OC)CSCOC1CC

| bond | radicals formed | bond dissociation enthalpy (kcal/mol) |
| --- | --- | --- |
| C-O | CCOC1([O])CSCOC1CC + methyl radical ([CH3]) | 77.8 |
| C-O | ethyl radical ([CH2]C) + CCC1OCSCC1([O])OC | 79.9 |
| C-O | CCO[C]1CSCOC1CC + methoxy radical (C[O]) | 84.5 |
| C-O | CC[O] + CCC1OCSC[C]1OC | 84.8 |
| C-C | methyl radical ([CH3]) + [CH2]OC1(OC)CSCOC1CC | 88.3 |
| C-C | [CH2]C1OCSCC1(OC)OCC + methyl radical ([CH3]) | 89.5 |
| C-H | CCOC1(OC)CS[CH]OC1CC + hydrogen atom ([H]) | 90.9 |
| C-H | CCOC1(OC)[CH]SCOC1CC + hydrogen atom ([H]) | 93.4 |
| C-H | C[CH]OC1(OC)CSCOC1CC + hydrogen atom ([H]) | 95.6 |
| C-H | [CH2]OC1(OCC)CSCOC1CC + hydrogen atom ([H]) | 96.6 |
| C-H | C[CH]C1OCSCC1(OC)OCC + hydrogen atom ([H]) | 97.4 |
| C-H | [CH2]CC1OCSCC1(OC)OCC + hydrogen atom ([H]) | 101.9 |
| C-H | [CH2]COC1(OC)CSCOC1CC + hydrogen atom ([H]) | 102.6 |

### NC(N1CNC(S)C1(C(=O)O)C(=O)O)S(N)(=O)=O

| bond | radicals formed | bond dissociation enthalpy (kcal/mol) |
| --- | --- | --- |
| C-S | NC(N1CN[CH]C1(C(=O)O)C(=O)O)S(N)(=O)=O + sulfanyl radical ([SH]) | 66.6 |
| C-S | N[CH]N1CNC(S)C1(C(=O)O)C(=O)O + N[S](=O)=O | 68.5 |
| C-C | NC(N1CNC(S)[C]1C(=O)O)S(N)(=O)=O + O=[C]O | 73.1 |
| C-N | N[CH]S(N)(=O)=O + O=C(O)C1(C(=O)O)[N]CNC1S | 76.2 |
| C-N | amino radical ([NH2]) + NS(=O)(=O)[CH]N1CNC(S)C1(C(=O)O)C(=O)O | 87.8 |
| S-H | NC(N1CNC([S])C1(C(=O)O)C(=O)O)S(N)(=O)=O + hydrogen atom ([H]) | 88.0 |
| C-H | NC(N1CN[C](S)C1(C(=O)O)C(=O)O)S(N)(=O)=O + hydrogen atom ([H]) | 88.0 |
| C-H | N[C](N1CNC(S)C1(C(=O)O)C(=O)O)S(N)(=O)=O + hydrogen atom ([H]) | 94.0 |
| C-H | NC(N1[CH]NC(S)C1(C(=O)O)C(=O)O)S(N)(=O)=O + hydrogen atom ([H]) | 95.0 |
| N-H | NC(N1C[N]C(S)C1(C(=O)O)C(=O)O)S(N)(=O)=O + hydrogen atom ([H]) | 96.4 |
| N-H | [NH]C(N1CNC(S)C1(C(=O)O)C(=O)O)S(N)(=O)=O + hydrogen atom ([H]) | 102.3 |
| N-H | [NH]S(=O)(=O)C(N)N1CNC(S)C1(C(=O)O)C(=O)O + hydrogen atom ([H]) | 106.8 |
| C-O | NC(N1CNC(S)C1([C]=O)C(=O)O)S(N)(=O)=O + hydroxyl radical ([OH]) | 113.4 |